Computed conformers (isolated molecules, atoms numbered as in the SMILES, hydrogens last, from a machine-learned potential, ±0.4 kJ/mol)

**CC/C=C/C(=O)OO**

conformer  shape                                                                                                    relative energy (kJ/mol)
1          C1-C2-C3-C4 -1°; C3-C4-C5-O6 -1°; C4-C5-O7-O8 -180°; C5-O7-O8-H16 0°; hydrogen bond O8-H···O6 1.83 Å     0.00
2          C1-C2-C3-C4 122°; C3-C4-C5-O6 1°; C4-C5-O7-O8 180°; C5-O7-O8-H16 0°; hydrogen bond O8-H···O6 1.83 Å      0.89
3          C1-C2-C3-C4 1°; C3-C4-C5-O6 -177°; C4-C5-O7-O8 -180°; C5-O7-O8-H16 0°; hydrogen bond O8-H···O6 1.82 Å    4.86
4          C1-C2-C3-C4 -120°; C3-C4-C5-O6 -180°; C4-C5-O7-O8 180°; C5-O7-O8-H16 0°; hydrogen bond O8-H···O6 1.82 Å  5.43

16
CC/C=C/C(=O)OO conformer 1, 0.00 kJ/mol
C -1.9169 0.7631 1.3148
C -1.9032 0.3336 -0.1422
C -0.5734 -0.0941 -0.6688
C 0.5701 -0.0987 0.0205
C 1.8071 -0.5458 -0.6307
O 1.9498 -0.9451 -1.7635
O 2.8444 -0.4580 0.2295
O 4.0545 -0.8946 -0.4054
H -1.2531 1.6101 1.4833
H -2.9198 1.0608 1.6135
H -1.5998 -0.0494 1.9677
H -2.6053 -0.4893 -0.2994
H -2.2681 1.1452 -0.7776
H -0.5334 -0.4280 -1.6998
H 0.6414 0.2148 1.0512
H 3.7056 -1.1247 -1.2928

16
CC/C=C/C(=O)OO conformer 2, 0.89 kJ/mol
C 2.2749 -0.7370 -1.2855
C 0.9590 -1.3269 -0.7815
C 0.2821 -0.4127 0.1824
C -0.9462 0.0850 0.0228
C -1.5082 0.9889 1.0335
O -0.9824 1.3878 2.0471
O -2.7620 1.3534 0.6896
O -3.3113 2.2354 1.6785
H 2.1020 0.1980 -1.8157
H 2.7727 -1.4277 -1.9630
H 2.9500 -0.5324 -0.4554
H 1.1631 -2.2749 -0.2780
H 0.2924 -1.5427 -1.6167
H 0.8344 -0.1201 1.0698
H -1.5640 -0.1523 -0.8320
H -2.5565 2.2782 2.3040

16
CC/C=C/C(=O)OO conformer 3, 4.86 kJ/mol
C 1.7487 0.0029 1.7540
C 1.6275 -0.7850 0.4612
C 0.4036 -0.5053 -0.3490
C -0.5470 0.3767 -0.0266
C -1.7398 0.6242 -0.8458
O -2.5917 1.4509 -0.6091
O -1.8164 -0.1806 -1.9278
O -2.9986 0.1212 -2.6845
H 1.7774 1.0751 1.5633
H 2.6633 -0.2675 2.2771
H 0.9102 -0.1995 2.4193
H 1.6474 -1.8578 0.6713
H 2.4982 -0.6027 -0.1745
H 0.2940 -1.0717 -1.2663
H -0.5028 0.9799 0.8682
H -3.3740 0.8392 -2.1306

16
CC/C=C/C(=O)OO conformer 4, 5.43 kJ/mol
C 0.0547 2.5272 0.7885
C -0.8755 1.5560 0.0638
C -0.3918 0.1490 0.1740
C -0.0788 -0.6180 -0.8741
C 0.4109 -1.9980 -0.7702
O 0.7003 -2.7086 -1.7063
O 0.5158 -2.4288 0.5053
O 0.9940 -3.7824 0.5303
H 0.1453 2.2641 1.8419
H -0.3257 3.5448 0.7266
H 1.0512 2.5069 0.3506
H -0.9704 1.8310 -0.9867
H -1.8725 1.6184 0.5060
H -0.2765 -0.2542 1.1742
H -0.1717 -0.2629 -1.8912
H 1.0905 -3.9444 -0.4327

**Fc1ccc(/C=C/C=C/C=C/c2cccs2)cc1**

conformer  shape                                                                          relative energy (kJ/mol)
1          C4-C5-C6-C7 -179°; C6-C7-C8-C9 180°; C8-C9-C10-C11 180°; C10-C11-C12-C13 180°  0.00
2          C4-C5-C6-C7 -1°; C6-C7-C8-C9 180°; C8-C9-C10-C11 180°; C10-C11-C12-C13 2°      4.56
3          C4-C5-C6-C7 12°; C6-C7-C8-C9 26°; C8-C9-C10-C11 -180°; C10-C11-C12-C13 180°    13.93
4          C4-C5-C6-C7 -4°; C6-C7-C8-C9 -17°; C8-C9-C10-C11 -180°; C10-C11-C12-C13 -178°  14.17

**Fc1ccc(/C=C/C=C/C=C\c2cccs2)cc1**

conformer  shape                                                                           relative energy (kJ/mol)
1          C4-C5-C6-C7 -2°; C6-C7-C8-C9 -179°; C8-C9-C10-C11 -179°; C10-C11-C12-C13 -179°  0.00
2          C4-C5-C6-C7 -4°; C6-C7-C8-C9 -180°; C8-C9-C10-C11 -175°; C10-C11-C12-C13 33°    3.23
3          C4-C5-C6-C7 176°; C6-C7-C8-C9 180°; C8-C9-C10-C11 -175°; C10-C11-C12-C13 33°    3.29
4          C4-C5-C6-C7 5°; C6-C7-C8-C9 18°; C8-C9-C10-C11 -175°; C10-C11-C12-C13 34°       16.57
5          C4-C5-C6-C7 178°; C6-C7-C8-C9 -9°; C8-C9-C10-C11 176°; C10-C11-C12-C13 -35°     16.97